Computed positions (Å) and forces (eV/Å, ±0.009), distorted molecules. Atoms in the order of the SMILES, hydrogens last

**CCN(C=O)CCC(C)=O**

Energy above the relaxed shape: 1.77 eV

atom x y z Fx Fy Fz
C1 0.63 -1.96 1.72 -0.01 2.28 -0.23
C2 -0.71 -2.04 1.04 -3.42 -1.48 3.39
N3 -0.96 -1.19 -0.06 0.61 -1.07 -2.55
C4 -1.10 -1.77 -1.29 -1.39 2.02 -1.69
O5 -1.32 -1.10 -2.34 0.78 -1.42 2.06
C6 -0.96 0.26 0.01 -2.71 -0.93 2.89
C7 0.23 0.85 -0.55 4.40 0.31 0.71
C8 0.37 2.33 -0.28 -5.07 3.86 0.72
C9 1.46 3.18 -1.07 -2.24 -2.22 2.68
O10 -0.59 2.94 0.42 4.89 -2.72 -2.89
H11 0.73 -0.86 2.01 0.52 -1.27 -0.46
H12 1.36 -2.28 0.99 0.54 0.20 0.16
H13 0.74 -2.50 2.65 -0.31 -0.46 0.02
H14 -0.98 -3.13 0.83 0.43 1.43 -0.35
H15 -1.57 -1.78 1.84 1.84 -0.45 -1.32
H16 -1.17 -2.87 -1.30 0.36 0.09 0.14
H17 -1.10 0.41 1.15 0.28 0.50 -1.84
H18 -1.87 0.65 -0.51 0.56 -0.34 0.46
H19 1.20 0.45 0.01 -1.71 0.33 -1.12
H20 0.34 0.54 -1.61 0.03 0.57 0.45
H21 1.42 4.18 -0.78 0.10 1.15 0.36
H22 2.32 2.65 -0.81 2.10 -0.25 0.46
H23 1.34 3.02 -2.09 -0.59 -0.12 -2.06

**NC[C@H]1C(=O)NC(=O)[C@H]1c1ccc(Cl)cc1**

Energy above the relaxed shape: 0.59 eV

atom x y z Fx Fy Fz
N1 0.28 1.57 -1.59 2.90 2.97 -1.19
C2 0.81 0.22 -1.79 0.20 0.12 -0.11
C3 1.70 -0.17 -0.61 -0.01 0.03 -0.02
C4 2.75 0.91 -0.43 -0.04 -0.01 0.00
O5 3.64 1.19 -1.19 0.02 0.01 -0.01
N6 2.46 1.58 0.74 0.01 0.02 0.03
C7 1.33 1.11 1.41 0.00 0.04 0.01
O8 0.82 1.65 2.35 0.01 -0.02 -0.03
C9 0.97 -0.22 0.76 0.01 -0.01 0.01
C10 -0.48 -0.59 0.75 0.01 0.01 0.00
C11 -1.50 0.36 0.77 -0.03 -0.04 -0.01
C12 -2.84 -0.03 0.71 0.03 -0.01 0.01
C13 -3.15 -1.38 0.61 0.00 0.04 0.00
Cl14 -4.80 -1.88 0.53 0.00 0.00 0.00
C15 -2.15 -2.35 0.59 0.03 -0.03 0.00
C16 -0.82 -1.94 0.66 -0.05 0.01 0.00
H17 -0.59 1.69 -2.09 0.07 0.17 -0.21
H18 1.05 2.40 -2.03 -3.07 -3.26 1.53
H19 -0.03 -0.48 -1.84 -0.06 0.01 0.00
H20 1.39 0.11 -2.70 -0.02 -0.04 0.01
H21 2.19 -1.12 -0.84 0.00 -0.01 0.00
H22 2.94 2.42 1.02 -0.02 -0.02 0.00
H23 1.50 -0.95 1.38 0.00 0.00 0.00
H24 -1.26 1.41 0.85 0.01 0.02 0.00
H25 -3.63 0.70 0.73 0.00 0.00 0.00
H26 -2.40 -3.39 0.52 0.00 0.02 0.00
H27 -0.04 -2.69 0.65 0.01 -0.01 0.00

**CS[C@H](O)/C=C/c1ccccc1**

Energy above the relaxed shape: 0.47 eV

atom x y z Fx Fy Fz
C1 -2.21 0.05 2.60 -0.03 0.02 0.00
S2 -3.03 -1.38 1.85 -0.01 0.00 0.00
C3 -1.61 -2.12 0.98 0.03 -0.02 0.04
O4 -0.63 -2.60 1.87 -0.03 0.00 0.00
C5 -0.99 -1.15 0.03 0.18 0.27 -0.26
C6 0.26 -0.70 0.14 1.29 0.57 -0.30
C7 1.01 0.29 -0.74 -8.73 -1.22 -0.59
C8 2.28 0.47 -0.66 5.11 0.40 0.65
C9 2.94 1.37 -1.49 0.28 0.66 -0.64
C10 2.22 2.11 -2.42 0.64 -0.18 0.31
C11 0.84 1.94 -2.51 -0.74 -0.21 0.11
C12 0.19 1.04 -1.69 1.80 -0.01 0.35
H13 -2.93 0.48 3.29 0.01 -0.01 -0.01
H14 -1.94 0.78 1.84 0.00 0.00 -0.01
H15 -1.33 -0.27 3.14 0.02 -0.01 0.01
H16 -2.07 -2.94 0.42 0.02 0.02 0.01
H17 -1.09 -3.11 2.55 0.00 0.00 0.00
H18 -1.65 -0.82 -0.76 -0.01 -0.02 0.01
H19 0.88 -1.08 0.94 -0.07 -0.12 0.14
H20 2.84 -0.11 0.06 0.13 0.01 0.01
H21 4.01 1.50 -1.40 -0.01 0.02 -0.02
H22 2.73 2.82 -3.06 0.00 -0.02 0.02
H23 0.27 2.52 -3.23 0.01 0.02 -0.03
H24 -0.89 0.93 -1.76 0.11 -0.18 0.20